Deprotonation enthalpies (calculated, isolated molecules, 298.15 K, ±1.9 kJ/mol)

SC1CCOCC1:

ion formed	atom	deprotonation enthalpy (kJ/mol)
[S-]C1CCOCC1	S	1464.2

C=CCC(=O)NCBr:

ion formed	atom	deprotonation enthalpy (kJ/mol)
C=C[CH-]C(=O)NCBr	C	1453.9

CC(S)CCl:

ion formed	atom	deprotonation enthalpy (kJ/mol)
CC([S-])CCl	S	1435.1

CONc1nc[nH]n1:

ion formed	atom	deprotonation enthalpy (kJ/mol)
CONc1nc[n-]n1	N	1421.2
CO[N-]c1nc[nH]n1	N	1517.3

CCCN=CCCO:

ion formed	atom	deprotonation enthalpy (kJ/mol)
CCCN=CCC[O-]	O	1563.6

[N-]=[N+]=CC(=O)CC(=O)O:

ion formed	atom	deprotonation enthalpy (kJ/mol)
[N-]=[N+]=CC(=O)[CH-]C(=O)O	C	1380.5
[N-]=[N+]=CC(=O)CC(=O)[O-]	O	1387.7

CC(=N)OCS(C)(=O)=O:

ion formed	atom	deprotonation enthalpy (kJ/mol)
CC(=N)O[CH-]S(C)(=O)=O	C	1503.7
[CH2-]S(=O)(=O)COC(C)=N	C	1507.4